Vibrations of C=C(CO/C=C/CF)C(F)F, C7H9F3O (computed, gas phase, harmonic)

Harmonic vibrations (cm^-1): 30, 50, 72, 81, 110, 140, 214, 243, 256, 319, 360, 396, 480, 546, 565, 652, 686, 757, 825, 883, 960, 963, 970, 997, 1023, 1048, 1057, 1082, 1135, 1164, 1249, 1276, 1278, 1311, 1319, 1372, 1376, 1385, 1417, 1447, 1468, 1512, 1519, 1706, 1724, 3020, 3060, 3062, 3112, 3117, 3162, 3196, 3208, 3263
Zero-point energy: 96.7 kcal/mol
Entropy at 298.15 K (vibrations below 60 cm^-1 counted as 60): 454.3 J/(mol K)
Rotational constants (GHz): 2.054, 0.402, 0.366